Relaxed molecules: calculated positions (Å); atoms in the order of the SMILES, hydrogens last

## O=C1C=C(O)C(=O)O1

Bonds of each atom but hydrogen, with their lengths:
O1: C2 1.187
C2: O1 1.187, C3 1.467, O8 1.418
C3: C2 1.467, C4 1.338, H9 1.075
C4: C3 1.338, O5 1.324, C6 1.490
O5: C4 1.324, H10 0.968
C6: C4 1.490, O7 1.195, O8 1.353
O7: C6 1.195
O8: C2 1.418, C6 1.353

atom x y z
O1 -1.647 2.160 -0.506
C2 -0.984 1.208 -0.254
C3 0.378 0.850 -0.665
C4 0.649 -0.333 -0.102
O5 1.728 -1.099 -0.147
C6 -0.535 -0.769 0.690
O7 -0.622 -1.781 1.320
O8 -1.495 0.178 0.576
H9 0.982 1.472 -1.301
H10 1.547 -1.885 0.388

## COCC(O)O

Bonds of each atom but hydrogen, with their lengths:
C1: O2 1.418, H7 1.089, H8 1.092, H9 1.087
O2: C1 1.418, C3 1.413
C3: O2 1.413, C4 1.519, H10 1.089, H11 1.092
C4: C3 1.519, O5 1.394, O6 1.412, H12 1.091
O5: C4 1.394, H13 0.965
O6: C4 1.412, H14 0.961

atom x y z
C1 1.074 1.535 -0.103
O2 0.031 1.027 0.713
C3 0.111 -0.365 0.941
C4 -0.720 -1.125 -0.078
O5 -1.986 -0.556 -0.203
O6 -0.020 -1.101 -1.304
H7 1.049 1.100 -1.101
H8 2.045 1.333 0.353
H9 0.926 2.610 -0.162
H10 -0.310 -0.549 1.928
H11 1.146 -0.712 0.918
H12 -0.877 -2.154 0.250
H13 -1.850 0.399 -0.180
H14 -0.620 -1.443 -1.972

## C#CC[C@@H]1N[C@@H]1CC#N

Bonds of each atom but hydrogen, with their lengths:
C1: C2 1.205, H10 1.062
C2: C1 1.205, C3 1.462
C3: C2 1.462, C4 1.510, H11 1.089, H12 1.091
C4: C3 1.510, N5 1.467, C6 1.477, H13 1.084
N5: C4 1.467, C6 1.467, H14 1.012
C6: C4 1.477, N5 1.467, C7 1.509, H15 1.082
C7: C6 1.509, C8 1.464, H16 1.089, H17 1.088
C8: C7 1.464, N9 1.156
N9: C8 1.156

atom x y z
C1 -0.249 1.617 2.708
C2 -0.156 1.659 1.507
C3 -0.026 1.665 0.051
C4 0.943 0.610 -0.427
N5 0.650 0.010 -1.733
C6 0.578 -0.818 -0.524
C7 -0.791 -1.328 -0.145
C8 -1.090 -2.582 -0.839
N9 -1.293 -3.580 -1.386
H10 -0.340 1.597 3.766
H11 -0.997 1.501 -0.413
H12 0.316 2.646 -0.283
H13 1.981 0.810 -0.187
H14 1.500 -0.181 -2.248
H15 1.378 -1.529 -0.363
H16 -0.849 -1.499 0.929
H17 -1.553 -0.599 -0.413

## OCC[SiH2]c1ccncc1

Bonds of each atom but hydrogen, with their lengths:
O1: C2 1.424, H11 0.959
C2: O1 1.424, C3 1.524, H12 1.088, H13 1.092
C3: C2 1.524, Si4 1.879, H14 1.093, H15 1.094
Si4: C3 1.879, C5 1.870, H16 1.479, H17 1.476
C5: Si4 1.870, C6 1.396, C10 1.400
C6: C5 1.396, C7 1.390, H18 1.082
C7: C6 1.390, N8 1.334, H19 1.084
N8: C7 1.334, C9 1.337
C9: N8 1.337, C10 1.390, H20 1.082
C10: C5 1.400, C9 1.390, H21 1.083

atom x y z
O1 0.159 2.651 0.400
C2 0.891 2.099 -0.690
C3 1.959 1.115 -0.227
Si4 1.300 -0.147 0.999
C5 -0.293 -0.899 0.372
C6 -0.325 -2.197 -0.142
C7 -1.519 -2.717 -0.628
N8 -2.671 -2.044 -0.637
C9 -2.644 -0.802 -0.144
C10 -1.502 -0.194 0.363
H11 0.762 3.170 0.936
H12 0.151 1.585 -1.299
H13 1.326 2.896 -1.297
H14 2.366 0.591 -1.095
H15 2.796 1.651 0.230
H16 2.284 -1.242 1.137
H17 1.088 0.468 2.324
H18 0.568 -2.808 -0.163
H19 -1.554 -3.725 -1.025
H20 -3.586 -0.269 -0.154
H21 -1.555 0.819 0.741

## FC[C@@H]1CC[C@H]1c1ccc(C(F)(F)F)cc1

Bonds of each atom but hydrogen, with their lengths:
F1: C2 1.392
C2: F1 1.392, C3 1.501, H17 1.090, H18 1.091
C3: C2 1.501, C4 1.544, C6 1.552, H19 1.093
C4: C3 1.544, C5 1.544, H20 1.087, H21 1.088
C5: C4 1.544, C6 1.549, H22 1.087, H23 1.090
C6: C3 1.552, C5 1.549, C7 1.496, H24 1.090
C7: C6 1.496, C8 1.397, C16 1.394
C8: C7 1.397, C9 1.388, H25 1.082
C9: C8 1.388, C10 1.391, H26 1.079
C10: C9 1.391, C11 1.499, C15 1.389
C11: C10 1.499, F12 1.342, F13 1.338, F14 1.338
F12: C11 1.342
F13: C11 1.338
F14: C11 1.338
C15: C10 1.389, C16 1.388, H27 1.081
C16: C7 1.394, C15 1.388, H28 1.082

atom x y z
F1 2.463 2.532 1.620
C2 2.766 1.478 0.763
C3 1.785 1.440 -0.372
C4 1.532 2.709 -1.214
C5 0.046 2.296 -1.288
C6 0.270 1.412 -0.036
C7 -0.419 0.092 0.108
C8 -0.437 -0.832 -0.940
C9 -1.061 -2.063 -0.797
C10 -1.679 -2.386 0.407
C11 -2.312 -3.734 0.580
F12 -1.434 -4.639 1.040
F13 -3.326 -3.703 1.453
F14 -2.792 -4.213 -0.573
C15 -1.668 -1.483 1.462
C16 -1.041 -0.254 1.307
H17 2.726 0.561 1.351
H18 3.784 1.635 0.404
H19 2.035 0.595 -1.019
H20 2.081 2.816 -2.146
H21 1.664 3.602 -0.606
H22 -0.710 3.074 -1.217
H23 -0.150 1.685 -2.169
H24 0.108 2.013 0.859
H25 0.036 -0.589 -1.882
H26 -1.074 -2.766 -1.616
H27 -2.151 -1.736 2.395
H28 -1.037 0.451 2.128

## C#CC=C=CCC#C

Bonds of each atom but hydrogen, with their lengths:
C1: C2 1.206, H9 1.061
C2: C1 1.206, C3 1.428
C3: C2 1.428, C4 1.315, H10 1.084
C4: C3 1.315, C5 1.304
C5: C4 1.304, C6 1.510, H11 1.083
C6: C5 1.510, C7 1.463, H12 1.089, H13 1.091
C7: C6 1.463, C8 1.206
C8: C7 1.206, H14 1.061

atom x y z
C1 -1.734 -2.684 2.592
C2 -1.714 -1.787 1.786
C3 -1.733 -0.735 0.821
C4 -0.682 0.005 0.542
C5 0.355 0.737 0.244
C6 1.347 0.367 -0.833
C7 1.473 1.424 -1.836
C8 1.562 2.311 -2.648
H9 -1.741 -3.470 3.305
H10 -2.667 -0.550 0.302
H11 0.530 1.660 0.783
H12 1.040 -0.562 -1.311
H13 2.324 0.193 -0.379
H14 1.639 3.089 -3.366

## C[S@@](=O)N[C@@H](CN)C(=O)O

Bonds of each atom but hydrogen, with their lengths:
C1: S2 1.789, H11 1.086, H12 1.088, H13 1.085
S2: C1 1.789, O3 1.481, N4 1.672
O3: S2 1.481
N4: S2 1.672, C5 1.473, H14 1.017
C5: N4 1.473, C6 1.534, C8 1.530, H15 1.087
C6: C5 1.534, N7 1.468, H16 1.092, H17 1.091
N7: C6 1.468, H18 1.010, H19 1.016
C8: C5 1.530, O9 1.198, O10 1.339
O9: C8 1.198
O10: C8 1.339, H20 0.991

atom x y z
C1 -0.349 1.501 2.680
S2 -1.100 0.424 1.465
O3 -1.813 1.327 0.533
N4 0.354 -0.085 0.815
C5 0.271 -1.179 -0.168
C6 -0.713 -0.916 -1.315
N7 -0.415 0.380 -1.936
C8 1.694 -1.395 -0.686
O9 2.381 -2.316 -0.346
O10 2.118 -0.450 -1.535
H11 -1.164 1.997 3.199
H12 0.257 2.237 2.155
H13 0.250 0.910 3.365
H14 0.900 0.700 0.470
H15 -0.013 -2.085 0.361
H16 -1.735 -0.968 -0.934
H17 -0.592 -1.706 -2.058
H18 -0.800 0.421 -2.869
H19 -0.868 1.106 -1.388
H20 1.336 0.096 -1.805

## CC#CC[C@@H](OC(C)=O)c1cccs1

Bonds of each atom but hydrogen, with their lengths:
C1: C2 1.460, H15 1.087, H16 1.088, H17 1.088
C2: C1 1.460, C3 1.206
C3: C2 1.206, C4 1.460
C4: C3 1.460, C5 1.525, H18 1.091, H19 1.092
C5: C4 1.525, O6 1.446, C10 1.493, H20 1.089
O6: C5 1.446, C7 1.350
C7: O6 1.350, C8 1.499, O9 1.203
C8: C7 1.499, H21 1.085, H22 1.087, H23 1.088
O9: C7 1.203
C10: C5 1.493, C11 1.369, S14 1.721
C11: C10 1.369, C12 1.420, H24 1.078
C12: C11 1.420, C13 1.366, H25 1.078
C13: C12 1.366, S14 1.711, H26 1.077
S14: C10 1.721, C13 1.711

atom x y z
C1 -1.681 3.101 2.867
C2 -1.110 2.612 1.616
C3 -0.627 2.207 0.588
C4 -0.052 1.671 -0.642
C5 -0.222 0.158 -0.725
O6 0.318 -0.208 -2.015
C7 -0.165 -1.351 -2.548
C8 0.540 -1.676 -3.830
O9 -1.038 -2.007 -2.044
C10 0.470 -0.596 0.362
C11 -0.020 -1.667 1.059
C12 0.904 -2.174 2.011
C13 2.081 -1.481 2.011
S14 2.070 -0.211 0.865
H15 -2.762 3.190 2.790
H16 -1.276 4.079 3.119
H17 -1.452 2.418 3.683
H18 -0.535 2.116 -1.513
H19 1.010 1.917 -0.702
H20 -1.278 -0.106 -0.704
H21 0.048 -2.516 -4.308
H22 0.544 -0.810 -4.487
H23 1.575 -1.930 -3.610
H24 -1.001 -2.075 0.875
H25 0.709 -3.013 2.660
H26 2.952 -1.646 2.623